# Enthalpies of homolysis (calculated, gas phase, 298.15 K, some bonds left out, ±2 kJ/mol)

## ON=CN1CCCNC1

| bond | radicals formed | enthalpy of homolysis (kJ/mol) |
| --- | --- | --- |
| N-O | [OH] + [N]=CN1CCCNC1 | 259 |
| C-N | [CH]=NO + C1C[N]CNC1 | 397 |
| O-H | [O]N=CN1CCCNC1 + [H] | 366 |
| C-H | ON=[C]N1CCCNC1 + [H] | 437 |
| C-H | ON=CN1[CH]CCNC1 + [H] | 387 |
| C-H | ON=CN1C[CH]CNC1 + [H] | 420 |
| C-H | ON=CN1CC[CH]NC1 + [H] | 409 |
| N-H | ON=CN1CCC[N]C1 + [H] | 411 |
| C-H | ON=CN1[CH]NCCC1 + [H] | 379 |

## ON=CN1CCc2ccccc2C1

| bond | radicals formed | enthalpy of homolysis (kJ/mol) |
| --- | --- | --- |
| N-O | [OH] + [N]=CN1CCc2ccccc2C1 | 261 |
| C-N | [CH]=NO + c1ccc2c(c1)CC[N]C2 | 394 |
| O-H | [O]N=CN1CCc2ccccc2C1 + [H] | 367 |
| C-H | ON=[C]N1CCc2ccccc2C1 + [H] | 438 |
| C-H | ON=CN1[CH]Cc2ccccc2C1 + [H] | 386 |
| C-H | ON=CN1C[CH]c2ccccc2C1 + [H] | 368 |
| C-H | ON=CN1CCc2[c]cccc2C1 + [H] | 471 |
| C-H | ON=CN1CCc2c[c]ccc2C1 + [H] | 472 |
| C-H | ON=CN1CCc2cc[c]cc2C1 + [H] | 472 |
| C-H | ON=CN1CCc2ccc[c]c2C1 + [H] | 471 |
| C-H | ON=CN1[CH]c2ccccc2CC1 + [H] | 330 |

## ON=COB(O)c1nnno1

| bond | radicals formed | enthalpy of homolysis (kJ/mol) |
| --- | --- | --- |
| N-O | [OH] + [N]=COB(O)c1nnno1 | 280 |
| C-O | [CH]=NO + [O]B(O)c1nnno1 | 439 |
| B-O | [O]C=NO + O[B]c1nnno1 | 468 |
| B-O | ON=CO[B]c1nnno1 + [OH] | 642 |
| O-H | [O]N=COB(O)c1nnno1 + [H] | 378 |
| C-H | ON=[C]OB(O)c1nnno1 + [H] | 464 |
| O-H | [O]B(OC=NO)c1nnno1 + [H] | 493 |

## ON=COC1CCC1

| bond | radicals formed | enthalpy of homolysis (kJ/mol) |
| --- | --- | --- |
| N-O | [OH] + [N]=COC1CCC1 | 262 |
| C-O | [CH]=NO + [O]C1CCC1 | 406 |
| C-O | [O]C=NO + [CH]1CCC1 | 269 |
| O-H | [O]N=COC1CCC1 + [H] | 371 |
| C-H | ON=[C]OC1CCC1 + [H] | 453 |
| C-H | ON=CO[C]1CCC1 + [H] | 416 |
| C-H | ON=COC1[CH]CC1 + [H] | 424 |
| C-H | ON=COC1C[CH]C1 + [H] | 421 |

## ON=COCCc1nncs1

| bond | radicals formed | enthalpy of homolysis (kJ/mol) |
| --- | --- | --- |
| N-O | [OH] + [N]=COCCc1nncs1 | 264 |
| C-O | [CH]=NO + [O]CCc1nncs1 | 411 |
| C-O | [O]C=NO + [CH2]Cc1nncs1 | 256 |
| C-C | [CH2]OC=NO + [CH2]c1nncs1 | 332 |
| C-C | [CH2]COC=NO + [c]1nncs1 | 450 |
| O-H | [O]N=COCCc1nncs1 + [H] | 375 |
| C-H | ON=[C]OCCc1nncs1 + [H] | 456 |
| C-H | ON=CO[CH]Cc1nncs1 + [H] | 413 |
| C-H | ON=COC[CH]c1nncs1 + [H] | 378 |
| C-H | ON=COCCc1nn[c]s1 + [H] | 474 |

## ON=CON(C=NO)c1ccccc1

| bond | radicals formed | enthalpy of homolysis (kJ/mol) |
| --- | --- | --- |
| N-O | [OH] + [N]=CON(C=NO)c1ccccc1 | 268 |
| C-O | [CH]=NO + [O]N(C=NO)c1ccccc1 | 258 |
| N-O | [O]C=NO + ON=C[N]c1ccccc1 | 27 |
| C-N | ON=CO[N]c1ccccc1 + [CH]=NO | 279 |
| N-O | [N]=CN(OC=NO)c1ccccc1 + [OH] | 261 |
| C-N | ON=C[N]OC=NO + [c]1ccccc1 | 310 |
| O-H | [O]N=CON(C=NO)c1ccccc1 + [H] | 376 |
| C-H | ON=[C]ON(C=NO)c1ccccc1 + [H] | 458 |
| C-H | ON=[C]N(OC=NO)c1ccccc1 + [H] | 437 |
| O-H | [O]N=CN(OC=NO)c1ccccc1 + [H] | 367 |
| C-H | ON=CON(C=NO)c1[c]cccc1 + [H] | 482 |
| C-H | ON=CON(C=NO)c1c[c]ccc1 + [H] | 480 |
| C-H | ON=CON(C=NO)c1cc[c]cc1 + [H] | 479 |